**Reaction enthalpies from bond strengths, computed (gas phase, 298.15 K, bond dissociation enthalpies in kcal/mol, ±0.6 kcal/mol)**

CCCc1ccc(OC)cc1 + CCl → COc1ccc(CC(C)C)cc1 + Cl
Broken: C-H in CCCc1ccc(OC)cc1 99.0, C-Cl in CCl 83.6
Formed: C-C in COc1ccc(CC(C)C)cc1 89.1, H-Cl in Cl 103.0
ΔH = 182.6 - 192.1 = -9.5 kcal/mol